Enthalpies of isomers of C8H8N2O3S2, calculated (isolated molecules, 298.15 K, ±3 kJ/mol)

isomer	enthalpy above the lowest of these (kJ/mol)
COc1csc2c(S(N)(=O)=O)cncc12	10.2
COc1csc2ccc(S(N)(=O)=O)nc12	8.8
CC(=O)Nc1cc(S(=O)(=O)CC#N)cs1	0.0